**Computed isomers (gas phase, 298.15 K, ±0.013 eV)**

**C11H20O3**

| isomer | relative enthalpy (eV) |
| --- | --- |
| CO[C@H]1CCCCCC[C@H]1CC(=O)O | 0.011 |
| CO[C@H]1CCCCCC[C@@H]1CC(=O)O | 0.000 |

**C19H29N3O2**

| isomer | relative enthalpy (eV) |
| --- | --- |
| N[C@H](NC[C@]12CCOC[C@H]1C[C@@H]1CCCO[C@@H]1C2)c1cccnc1 | 0.101 |
| N[C@H](NC[C@]12CCOC[C@H]1C[C@H]1CCCO[C@H]1C2)c1cccnc1 | 0.214 |
| N[C@H](NC[C@]12CCOC[C@H]1C[C@H]1CCCO[C@@H]1C2)c1cccnc1 | 0.000 |
| N[C@H](NC[C@]12CCOC[C@H]1C[C@@H]1CCCO[C@H]1C2)c1cccnc1 | 0.036 |

**C3H6N4O**

| isomer | relative enthalpy (eV) |
| --- | --- |
| NNc1[nH]cnc1O | 0.000 |
| CONc1nc[nH]n1 | 1.114 |
| CCOc1nn[nH]n1 | 0.423 |

**C12H19NO**

| isomer | relative enthalpy (eV) |
| --- | --- |
| C=C[C@]1(C=O)CC[C@H]2CCCN[C@@H]2C1 | 0.000 |
| C=C[C@]1(C=O)CC[C@@H]2CCCN[C@@H]2C1 | 0.318 |
| C=C[C@]1(C=O)CC[C@H]2CCCN[C@H]2C1 | 0.195 |
| C=C[C@]1(C=O)CC[C@@H]2CCCN[C@H]2C1 | 0.044 |